Electron affinities of radicals (computed, isolated molecules, 298.15 K, ±0.02 eV):

radical: anion, electron affinity (eV)
O=C([CH]C1CC1)NCS: O=C([CH-]C1CC1)NCS, 1.671
O=C(CC1CC1)NC[S]: O=C(CC1CC1)NC[S-], 2.511
O=C(CC1CC1)[N]CS: O=C(CC1CC1)[N-]CS, 3.057